Calculated bond strengths of COC1CCC(N)C1 (gas phase, 298.15 K, ±1.9 kJ/mol)

bond	radicals formed	bond dissociation enthalpy (kJ/mol)
C-O	methyl radical, [CH3] + NC1CCC([O])C1	346.4
C-N	COC1C[CH]CC1 + amino radical, [NH2]	352.9
C-O	methoxy radical, C[O] + NC1C[CH]CC1	353.3
C-H	COC1CC[C](N)C1 + hydrogen atom, [H]	380.8
C-H	CO[C]1CCC(N)C1 + hydrogen atom, [H]	395.3
C-H	[CH2]OC1CCC(N)C1 + hydrogen atom, [H]	399.2
C-H	COC1[CH]CC(N)C1 + hydrogen atom, [H]	407.5
C-H	COC1C[CH]C(N)C1 + hydrogen atom, [H]	409.0
C-H	COC1[CH]C(N)CC1 + hydrogen atom, [H]	411.0
N-H	COC1CCC([NH])C1 + hydrogen atom, [H]	420.6